Enthalpies of homolysis of CC1CCN=N1 (computed, gas phase, 298.15 K, from a machine-learned potential, ±1.8 kJ/mol):

bond: radicals formed | enthalpy of homolysis (kJ/mol)
C-H: [CH2]C1CCN=N1 + hydrogen atom ([H]) | 427.4
C-H: CC1[CH]CN=N1 + hydrogen atom ([H]) | 412.6
C-H: CC1C[CH]N=N1 + hydrogen atom ([H]) | 360.5
C-H: C[C]1CCN=N1 + hydrogen atom ([H]) | 344.6
C-C: methyl radical ([CH3]) + [CH]1CCN=N1 | 321.6